Tautomeric equilibria, calculated (isolated molecules, 298.15 K, ±0.5 kcal/mol)

tautomer A	tautomer B	ΔH (A to B) (kcal/mol)	ΔG (A to B) (kcal/mol)	B at equilibrium (%)
CC(C)C(O)C(=O)OCC(=O)O	CC(C)C(=O)C(O)OCC(=O)O	13.3	12.8	<1
CC(C)C(O)C(=O)OCC(=O)O	CC(C)C(O)=C(O)OCC(=O)O	27.3	27.1	<1
CC(C)C(O)C(=O)OCC(=O)O	CC(C)C(O)C(=O)OC=C(O)O	25.5	25.6	<1
CC(C)C(O)C(=O)OCC(=O)O	CC(C)C(O)=C(O)OC=C(O)O	53.0	52.7	<1
CC(C)C(O)C(=O)OCC(C)(C)C	CC(C)C(=O)C(O)OCC(C)(C)C	14.9	14.5	<1
CC(C)C(O)C(=O)OCC(C)(C)C	CC(C)=C(O)C(O)OCC(C)(C)C	25.0	24.2	<1
CC(C)C(O)C(=O)OCC(C)(C)C	CC(C)C(O)=C(O)OCC(C)(C)C	27.6	27.2	<1
CC(C)C(O)C(=O)OCC(F)(F)F	CC(C)=C(O)C(O)OCC(F)(F)F	23.0	22.5	<1
CC(C)C(O)C(=O)OCC(F)(F)F	CC(C)C(=O)C(O)OCC(F)(F)F	13.3	13.0	<1
CC(C)C(O)C(=O)OCC(F)(F)F	CC(C)C(O)=C(O)OCC(F)(F)F	26.9	26.7	<1
CC(C)C(O)C(=O)OCC(N)=O	CC(C)C(=O)C(O)OCC(N)=O	13.4	13.2	<1
CC(C)C(O)C(=O)OCC(N)=O	CC(C)C(O)=C(O)OCC(N)=O	26.2	25.9	<1
CC(C)C(O)C(=O)OCC(N)=O	CC(C)C(O)=C(O)OC=C(N)O	49.7	49.7	<1
CC(C)C(O)C(=O)OCC(N)=O	CC(C)=C(O)C(O)OCC(=N)O	34.7	34.9	<1
CC(C)C(O)C(=O)OCC1CC1	CC(C)C(=O)C(O)OCC1CC1	15.4	14.9	<1
CC(C)C(O)C(=O)OCC1CC1	CC(C)=C(O)C(O)OCC1CC1	25.0	24.4	<1
CC(C)C(O)C(=O)OCC1CC1	CC(C)C(O)=C(O)OCC1CC1	28.2	27.5	<1
CC(C)C(O)C(=O)OCCO	CC(C)C(=O)C(O)OCCO	13.6	12.8	<1
CC(C)C(O)C(=O)OCCO	CC(C)=C(O)C(O)OCCO	22.9	22.5	<1
CC(C)C(O)C(=O)OCCO	CC(C)C(O)=C(O)OCCO	26.7	25.7	<1